**Geometry (computed, isolated molecules, Å, at the energy minimum)**

C1C[C@@H](NC[C@@H]2CS[C@H]3CSCC[C@@H]23)CN1, C12H22N2S2

38
C12H22N2S2
C 2.38 1.87 1.91
C 0.15 -0.27 -0.55
H -0.29 1.42 0.68
H -0.70 1.46 -2.32
H 1.45 1.46 2.32
H -1.87 1.85 -1.06
H 0.80 5.04 0.96
H -0.75 -5.11 0.72
H 1.99 3.99 -0.88
H -3.31 -2.13 -0.28
C 0.95 3.96 0.99
H 0.56 -0.46 -1.55
H 2.67 0.37 0.39
C 1.18 3.43 -0.42
C -2.63 -2.86 -0.70
C -0.37 -3.17 0.13
H 1.78 1.71 -1.51
S 2.35 3.67 2.09
N -1.19 -0.85 -0.51
H -0.40 -2.74 1.14
H -3.00 -3.14 -1.68
H -1.59 -0.70 0.41
C 1.46 1.92 -0.49
N -1.07 -4.44 0.03
S -0.32 3.67 -1.42
C -1.20 -2.27 -0.80
C 2.57 1.46 0.46
H -2.71 -3.83 1.24
C 0.09 1.24 -0.33
H -3.12 -4.92 -0.09
H 0.05 3.52 1.43
H 0.83 -0.73 0.17
H 3.51 1.88 0.11
C -2.48 -4.09 0.20
C -0.83 1.92 -1.34
H 3.20 1.51 2.52
H 0.67 -3.27 -0.18
H -0.83 -2.39 -1.82

Rotational constants (GHz): 0.800, 0.189, 0.164

C1C[C@@H](NC[C@H]2CS[C@@H]3CSCC[C@@H]23)CN1, C12H22N2S2

38
C12H22N2S2
H -2.18 -3.39 1.29
H 0.31 -2.48 -1.23
C 0.38 0.65 1.17
C 1.70 -0.07 1.47
H 1.58 -1.15 1.39
C -1.32 -4.51 -0.41
H -0.86 -2.07 -2.49
H -1.44 -1.23 1.41
C -0.28 3.04 0.33
C -2.20 -3.41 0.20
C -1.64 -2.12 -0.40
H -2.45 -1.49 -0.81
H -3.24 -3.55 -0.11
H 0.20 -0.25 -0.78
H -0.40 -4.61 0.17
N -0.86 -1.38 0.59
H -0.22 0.70 2.08
H 3.13 3.49 0.39
H -0.76 2.71 -0.59
S 1.57 4.49 -1.16
C 0.30 4.43 0.12
H 2.06 0.18 2.46
H -1.79 -4.15 -2.35
H -1.81 -5.49 -0.45
H -1.05 3.09 1.10
H 1.32 2.49 1.63
H 1.39 1.63 -1.28
H -1.27 0.54 -0.22
C -0.42 -0.08 0.10
C -0.72 -2.61 -1.55
H 0.72 4.81 1.06
N -0.98 -4.04 -1.75
H 3.43 3.06 -1.29
S 2.91 0.51 0.22
C 1.87 1.90 -0.33
H -0.47 5.13 -0.20
C 2.66 3.18 -0.54
C 0.81 2.06 0.76

Rotational constants (GHz): 0.886, 0.188, 0.179